A distorted molecule, computed positions (Å), relaxed positions (Å), forces (eV/Å, ±0.009) and work on the way back, half of force times distance (eV). Atoms in the order of the SMILES, hydrogens last

## CC[C@@H](Br)OC(C)=O

{"atoms": ["C", "C", "C", "Br", "O", "C", "C", "O", "H", "H", "H", "H", "H", "H", "H", "H", "H"],
 "positions": [[-1.586, -0.784, 1.393], [-1.05, -1.599, 0.274], [0.288, -1.05, -0.127], [1.055, -2.093, -1.519], [0.187, 0.28, -0.544], [1.36, 1.052, -0.493], [1.114, 2.368, -1.064], [2.302, 0.667, 0.104], [-2.627, -1.124, 1.699], [-1.026, -0.891, 2.285], [-1.7, 0.218, 1.169], [-1.048, -2.64, 0.468], [-1.751, -1.384, -0.604], [0.974, -1.093, 0.614], [0.214, 2.825, -0.693], [1.908, 3.062, -0.848], [1.006, 2.303, -2.124]],
 "relaxed_positions": [[-1.601, -0.795, 1.442], [-1.048, -1.552, 0.241], [0.322, -1.051, -0.138], [1.07, -2.142, -1.583], [0.212, 0.279, -0.578], [1.333, 1.049, -0.457], [1.101, 2.398, -1.063], [2.343, 0.666, 0.059], [-2.582, -1.181, 1.713], [-0.947, -0.904, 2.306], [-1.703, 0.266, 1.223], [-0.964, -2.615, 0.462], [-1.706, -1.449, -0.622], [1.052, -1.122, 0.662], [0.17, 2.82, -0.694], [1.936, 3.047, -0.828], [1.011, 2.285, -2.141]],
 "forces": [[-2.435, -1.959, 1.55], [-1.442, 2.017, -2.294], [-1.269, 0.178, -1.416], [0.411, -0.668, -0.892], [-0.064, 0.721, -0.706], [-2.117, -1.09, 1.122], [0.146, 1.216, -0.423], [1.557, -0.328, 0.248], [1.129, 0.195, -0.529], [0.839, 0.025, 0.899], [0.073, 1.995, -0.598], [0.304, -0.876, 0.137], [0.941, -0.707, 0.867], [2.079, -0.296, 2.433], [-0.533, -0.195, 0.259], [0.469, -0.096, 0.1], [-0.091, -0.132, -0.758]],
 "work": [[0.067], [0.084], [-0.014], [0.048], [0.011], [0.05], [0.017], [0.027], [0.016], [0.042], [0.032], [0.001], [0.036], [0.144], [0.012], [0.008], [0.007]]}

Sum of the work: 0.589 eV. Energy above the relaxed shape: 0.583 eV